# Conformers (calculated, isolated molecules, atoms numbered as in the SMILES, hydrogens last, ±0.4 kJ/mol)

## CC#CCSCCCl

{"conformer": "1", "shape": "C3-C4-S5-C6 50°; C4-S5-C6-C7 69°; S5-C6-C7-Cl8 179°", "energy_above_the_lowest_kj_per_mol": 0.0}
{"conformer": "2", "shape": "C3-C4-S5-C6 61°; C4-S5-C6-C7 -93°; S5-C6-C7-Cl8 -179°", "energy_above_the_lowest_kj_per_mol": 1.5}
{"conformer": "3", "shape": "C3-C4-S5-C6 51°; C4-S5-C6-C7 55°; S5-C6-C7-Cl8 60°", "energy_above_the_lowest_kj_per_mol": 5.2}
{"conformer": "4", "shape": "C3-C4-S5-C6 -60°; C4-S5-C6-C7 177°; S5-C6-C7-Cl8 180°", "energy_above_the_lowest_kj_per_mol": 6.0}
{"conformer": "5", "shape": "C3-C4-S5-C6 178°; C4-S5-C6-C7 78°; S5-C6-C7-Cl8 -179°", "energy_above_the_lowest_kj_per_mol": 6.8}

## Cn1nnnc1C#Cc1cccc([Si](C)(C)C)n1

{"conformer": "1", "shape": "C12-C13-Si14-C15 -1°", "energy_above_the_lowest_kj_per_mol": 0.0}
{"conformer": "2", "shape": "C12-C13-Si14-C15 -1°", "energy_above_the_lowest_kj_per_mol": 0.3}
{"conformer": "3", "shape": "C12-C13-Si14-C15 -118°", "energy_above_the_lowest_kj_per_mol": 5.9}
{"conformer": "4", "shape": "C12-C13-Si14-C15 1°", "energy_above_the_lowest_kj_per_mol": 6.0}

## COc1ccc(F)n1CNc1ncc[nH]1

{"conformer": "1", "shape": "C1-O2-C3-C4 -2°; C6-N8-C9-N10 -72°; N8-C9-N10-C11 -62°; C9-N10-C11-N12 165°", "energy_above_the_lowest_kj_per_mol": 0.0}
{"conformer": "2", "shape": "C1-O2-C3-C4 -2°; C6-N8-C9-N10 -70°; N8-C9-N10-C11 -60°; C9-N10-C11-N12 162°", "energy_above_the_lowest_kj_per_mol": 0.0}
{"conformer": "3", "shape": "C1-O2-C3-C4 2°; C6-N8-C9-N10 -104°; N8-C9-N10-C11 56°; C9-N10-C11-N12 -152°", "energy_above_the_lowest_kj_per_mol": 2.4}
{"conformer": "4", "shape": "C1-O2-C3-C4 0°; C6-N8-C9-N10 104°; N8-C9-N10-C11 -58°; C9-N10-C11-N12 156°", "energy_above_the_lowest_kj_per_mol": 2.5}
{"conformer": "5", "shape": "C1-O2-C3-C4 -6°; C6-N8-C9-N10 -79°; N8-C9-N10-C11 -104°; C9-N10-C11-N12 -148°", "energy_above_the_lowest_kj_per_mol": 3.5}

## NCC/C=C/[C@H]1CO1

{"conformer": "1", "shape": "H9-N1-C2-C3 179°; N1-C2-C3-C4 -66°; C2-C3-C4-C5 113°; C4-C5-C6-C7 -68°", "energy_above_the_lowest_kj_per_mol": 0.0}
{"conformer": "2", "shape": "H9-N1-C2-C3 -60°; N1-C2-C3-C4 67°; C2-C3-C4-C5 -114°; C4-C5-C6-C7 -72°", "energy_above_the_lowest_kj_per_mol": 0.7}
{"conformer": "3", "shape": "H9-N1-C2-C3 55°; N1-C2-C3-C4 -64°; C2-C3-C4-C5 113°; C4-C5-C6-C7 -69°", "energy_above_the_lowest_kj_per_mol": 1.1}
{"conformer": "4", "shape": "H9-N1-C2-C3 -177°; N1-C2-C3-C4 175°; C2-C3-C4-C5 118°; C4-C5-C6-C7 -69°", "energy_above_the_lowest_kj_per_mol": 3.8}
{"conformer": "5", "shape": "H9-N1-C2-C3 -58°; N1-C2-C3-C4 -63°; C2-C3-C4-C5 -116°; C4-C5-C6-C7 -71°", "energy_above_the_lowest_kj_per_mol": 4.6}

## NCC/C=C\[C@H]1CO1

{"conformer": "1", "shape": "H9-N1-C2-C3 54°; N1-C2-C3-C4 -64°; C2-C3-C4-C5 105°; C4-C5-C6-C7 157°", "energy_above_the_lowest_kj_per_mol": 0.0}
{"conformer": "2", "shape": "H9-N1-C2-C3 65°; N1-C2-C3-C4 -62°; C2-C3-C4-C5 109°; C4-C5-C6-C7 -100°", "energy_above_the_lowest_kj_per_mol": 4.4}
{"conformer": "3", "shape": "H9-N1-C2-C3 -63°; N1-C2-C3-C4 64°; C2-C3-C4-C5 -101°; C4-C5-C6-C7 -57°", "energy_above_the_lowest_kj_per_mol": 5.2}
{"conformer": "4", "shape": "H9-N1-C2-C3 -62°; N1-C2-C3-C4 65°; C2-C3-C4-C5 -117°; C4-C5-C6-C7 88°", "energy_above_the_lowest_kj_per_mol": 6.0}
{"conformer": "5", "shape": "H9-N1-C2-C3 -178°; N1-C2-C3-C4 177°; C2-C3-C4-C5 100°; C4-C5-C6-C7 -97°", "energy_above_the_lowest_kj_per_mol": 7.3}

## CC[C@H]1C[C@]2(C)SCCC[C@H]2S[C@H]1N(C)C

{"conformer": "1", "shape": "C1-C2-C3-C4 56°; S12-C13-N14-C15 -61°; C2 on C3 axial; C6 on C5 axial; S7 on C5 equatorial; C10 on C11 equatorial; N14 on C13 equatorial; C4 on C5 equatorial; C6 on C5 axial; S12 on C11 equatorial", "energy_above_the_lowest_kj_per_mol": 0.0}
{"conformer": "2", "shape": "C1-C2-C3-C4 171°; S12-C13-N14-C15 63°", "energy_above_the_lowest_kj_per_mol": 4.9}
{"conformer": "3", "shape": "C1-C2-C3-C4 70°; S12-C13-N14-C15 64°", "energy_above_the_lowest_kj_per_mol": 7.1}
{"conformer": "4", "shape": "C1-C2-C3-C4 48°; S12-C13-N14-C15 -175°; C2 on C3 axial; C6 on C5 axial; S7 on C5 equatorial; C10 on C11 equatorial; N14 on C13 equatorial; C4 on C5 equatorial; C6 on C5 axial; S12 on C11 equatorial", "energy_above_the_lowest_kj_per_mol": 13.6}
{"conformer": "5", "shape": "C1-C2-C3-C4 -51°; S12-C13-N14-C15 59°", "energy_above_the_lowest_kj_per_mol": 15.9}